Geometry, computed (gas phase, Å, at the energy minimum):

24
C8H11BBrNO2
H 0.0615 -0.7377 1.5000
C 0.0831 -2.5078 -0.5330
H -2.2613 1.9847 -0.8859
Br 1.2786 -1.4772 -2.9252
H 2.3077 0.5939 0.3437
N -0.9307 3.7993 0.5124
C 0.9852 -1.3657 -0.9666
H -0.8906 -2.4075 -1.0216
C -0.7997 0.4239 -0.9687
H 1.4928 2.8212 0.9967
O -0.4707 -3.8579 1.5141
C 1.3017 0.8922 0.0765
C 0.8462 2.1530 0.4432
O -0.1146 -1.5872 1.9140
H -0.6491 -3.8292 2.4569
H -1.6736 4.1699 -0.0554
C -1.2592 1.6797 -0.6139
C -0.4418 2.5635 0.1006
C 0.4885 0.0043 -0.6253
H 1.9892 -1.4956 -0.5702
H 0.4921 -3.4532 -0.8893
B -0.1659 -2.6223 1.0294
H -1.4445 -0.2348 -1.5347
H -0.2251 4.4904 0.7024
SMILES: Nc1ccc([C@H](Br)CB(O)O)cc1

27
C8H16N2O
C -1.0520 -0.3618 1.3329
H -1.1912 3.0540 -1.9631
O -1.9216 2.9163 1.2361
H -2.0408 -0.1164 0.9544
C 1.8292 -1.8347 -0.4423
C -0.3753 -1.5126 0.5628
H -0.0361 -2.2921 1.2620
H 0.5717 -3.4641 -1.1147
C -1.8158 3.3304 -1.1165
H -1.1534 -0.6108 2.3874
H -2.8522 3.0849 -1.3399
H -0.0528 1.4606 2.0404
C -1.4208 2.6306 0.1608
C -0.0948 0.8323 1.1560
H 1.6500 -0.2942 1.7428
N -0.4662 1.6738 0.0355
C 1.3854 -2.8428 -1.4855
C 1.2139 0.1383 0.8276
H -1.7558 4.4037 -0.9566
H 2.2112 -3.5005 -1.7520
N 0.7767 -0.8942 -0.1040
H 2.1748 -2.3615 0.4631
H 2.6759 -1.2610 -0.8228
H -1.0330 -1.9819 -0.1655
H 1.0435 -2.3320 -2.3843
H -0.2189 1.3387 -0.8802
H 1.9482 0.7971 0.3658
SMILES: CCN1CC[C@H](NC(C)=O)C1

21
C5H6N2O5S3
O -1.9723 -0.6944 -3.7574
N 0.7942 0.2103 -0.0570
C 0.5011 -0.0758 -4.3514
O -1.6526 -0.2813 2.4531
H 0.3842 -0.3838 -5.3887
H 0.7566 1.1155 5.2195
O 0.9093 2.1062 2.5517
O -0.2276 -2.4465 -3.5567
H 1.5061 -0.2750 -3.9939
O 1.8257 -0.1828 2.9446
C -0.0101 0.7187 4.5571
H -0.8884 1.3555 4.5573
C -0.6099 0.0333 1.9428
S 0.7425 0.7484 2.9644
S -1.5221 -0.7830 -0.5624
H 0.2288 0.9671 -4.2226
H -0.2560 -0.3041 4.8229
N 0.7950 -0.0516 -1.3892
S -0.6292 -1.0809 -3.4590
C -0.3393 -0.5692 -1.7766
C -0.3362 -0.1268 0.5013
SMILES: CS(=O)(=O)C(=O)c1nnc(S(C)(=O)=O)s1